Conformers (calculated, gas phase, atoms numbered as in the SMILES, hydrogens last, ±0.4 kJ/mol):

**C#Cc1cccc(NCC(=O)OC)c1**

| conformer | shape | energy above the lowest (kJ/mol) |
| --- | --- | --- |
| 1 | C6-C7-N8-C9 -164°; C7-N8-C9-C10 163°; N8-C9-C10-O11 -12°; C9-C10-O12-C13 178° | 0.0 |
| 2 | C6-C7-N8-C9 -19°; C7-N8-C9-C10 -163°; N8-C9-C10-O11 12°; C9-C10-O12-C13 -178° | 0.8 |
| 3 | C6-C7-N8-C9 19°; C7-N8-C9-C10 64°; N8-C9-C10-O11 25°; C9-C10-O12-C13 -177° | 5.0 |
| 4 | C6-C7-N8-C9 -163°; C7-N8-C9-C10 169°; N8-C9-C10-O11 159°; C9-C10-O12-C13 -178° | 9.1 |
| 5 | C6-C7-N8-C9 -19°; C7-N8-C9-C10 -169°; N8-C9-C10-O11 -159°; C9-C10-O12-C13 179° | 9.5 |

**C#Cc1cccc(NCC(F)(F)F)c1**

| conformer | shape | energy above the lowest (kJ/mol) |
| --- | --- | --- |
| 1 | C6-C7-N8-C9 -163°; C7-N8-C9-C10 79°; N8-C9-C10-F11 -63° | 0.0 |
| 2 | C6-C7-N8-C9 -20°; C7-N8-C9-C10 -78°; N8-C9-C10-F11 -176° | 0.2 |
| 3 | C6-C7-N8-C9 25°; C7-N8-C9-C10 -105°; N8-C9-C10-F11 -61° | 0.3 |
| 4 | C6-C7-N8-C9 -167°; C7-N8-C9-C10 -179°; N8-C9-C10-F11 -56° | 0.6 |
| 5 | C6-C7-N8-C9 16°; C7-N8-C9-C10 -179°; N8-C9-C10-F11 65° | 1.3 |

**C#Cc1cccc(NCCN)c1**

| conformer | shape | energy above the lowest (kJ/mol) |
| --- | --- | --- |
| 1 | C6-C7-N8-C9 163°; C7-N8-C9-C10 -172°; N8-C9-C10-N11 57°; C9-C10-N11-H22 73° | 0.0 |
| 2 | C6-C7-N8-C9 20°; C7-N8-C9-C10 172°; N8-C9-C10-N11 -57°; C9-C10-N11-H22 -73° | 0.7 |
| 3 | C6-C7-N8-C9 -154°; C7-N8-C9-C10 69°; N8-C9-C10-N11 62°; C9-C10-N11-H22 79° | 5.6 |
| 4 | C6-C7-N8-C9 -156°; C7-N8-C9-C10 61°; N8-C9-C10-N11 54°; C9-C10-N11-H22 -78° | 6.2 |
| 5 | C6-C7-N8-C9 -17°; C7-N8-C9-C10 92°; N8-C9-C10-N11 62°; C9-C10-N11-H22 -61° | 7.5 |

**C#Cc1cccc(NCCO)c1**

| conformer | shape | energy above the lowest (kJ/mol) |
| --- | --- | --- |
| 1 | C6-C7-N8-C9 162°; C7-N8-C9-C10 -176°; N8-C9-C10-O11 59°; C9-C10-O11-H22 -174° | 0.0 |
| 2 | C6-C7-N8-C9 163°; C7-N8-C9-C10 -172°; N8-C9-C10-O11 57°; C9-C10-O11-H22 70° | 0.1 |
| 3 | C6-C7-N8-C9 165°; C7-N8-C9-C10 90°; N8-C9-C10-O11 58°; C9-C10-O11-H22 -51° | 0.5 |
| 4 | C6-C7-N8-C9 21°; C7-N8-C9-C10 176°; N8-C9-C10-O11 -59°; C9-C10-O11-H22 174° | 0.7 |
| 5 | C6-C7-N8-C9 20°; C7-N8-C9-C10 172°; N8-C9-C10-O11 -57°; C9-C10-O11-H22 -70° | 1.0 |

**C#Cc1cccc(NCO)c1**

| conformer | shape | energy above the lowest (kJ/mol) |
| --- | --- | --- |
| 1 | C6-C7-N8-C9 23°; C7-N8-C9-O10 66°; N8-C9-O10-H19 -62° | 0.0 |
| 2 | C6-C7-N8-C9 -24°; C7-N8-C9-O10 83°; N8-C9-O10-H19 47° | 0.5 |
| 3 | C6-C7-N8-C9 159°; C7-N8-C9-O10 82°; N8-C9-O10-H19 48° | 1.1 |
| 4 | C6-C7-N8-C9 -170°; C7-N8-C9-O10 67°; N8-C9-O10-H19 -173° | 7.5 |
| 5 | C6-C7-N8-C9 11°; C7-N8-C9-O10 67°; N8-C9-O10-H19 -178° | 7.8 |

**C#Cc1cccc(NCS)c1**

| conformer | shape | energy above the lowest (kJ/mol) |
| --- | --- | --- |
| 1 | C6-C7-N8-C9 -157°; C7-N8-C9-S10 67°; N8-C9-S10-H19 -64° | 0.0 |
| 2 | C6-C7-N8-C9 26°; C7-N8-C9-S10 67°; N8-C9-S10-H19 -63° | 0.6 |
| 3 | C6-C7-N8-C9 -162°; C7-N8-C9-S10 63°; N8-C9-S10-H19 75° | 4.7 |
| 4 | C6-C7-N8-C9 21°; C7-N8-C9-S10 62°; N8-C9-S10-H19 73° | 4.8 |
| 5 | C6-C7-N8-C9 -165°; C7-N8-C9-S10 171°; N8-C9-S10-H19 66° | 7.0 |